# Bond lengths and angles of CO/C(O)=C\C(=O)CC#N (calculated, gas phase, atoms numbered as in the SMILES, hydrogens last)

| bond | length (Å) |
| --- | --- |
| C1-O2 | 1.439 |
| O2-C3 | 1.324 |
| C3-O4 | 1.343 |
| C3=C5 | 1.352 |
| C5-C6 | 1.452 |
| C6=O7 | 1.217 |
| C6-C8 | 1.535 |
| C8-C9 | 1.460 |
| C9#N10 | 1.156 |

| angle | value (degrees) |
| --- | --- |
| C1-O2-C3 | 117.3 |
| O2-C3-O4 | 113.1 |
| O2-C3-C5 | 123.2 |
| O4-C3-C5 | 123.7 |
| C3-C5-C6 | 126.9 |
| C5-C6-O7 | 121.1 |
| C5-C6-C8 | 120.8 |
| O7-C6-C8 | 118.0 |
| C6-C8-C9 | 113.0 |
| C8-C9-N10 | 179.2 |